Computed geometry and vibrations (gas phase, Å, at the energy minimum):

**CC(C)[C@@H]1CO[C@@H](C#N)[C@@H]1Cl, C8H12ClNO**

23
CC(C)[C@@H]1CO[C@@H](C#N)[C@@H]1Cl
Cl 2.54 -0.57 0.59
H 1.08 1.89 -0.57
C 0.28 1.67 0.14
H 1.74 0.79 2.83
N -1.27 0.47 3.75
H -1.31 -2.13 -0.71
C -1.01 0.22 -2.19
H 0.57 -1.32 1.61
H 0.41 -2.49 -0.54
H -0.77 1.27 -2.32
C -0.07 0.18 0.12
C 0.85 0.77 2.21
C -0.33 -1.96 -1.15
H -0.57 2.31 -0.05
H -1.08 0.05 0.53
C 0.87 -0.37 1.19
H -0.99 -0.26 -3.17
C -0.02 -0.48 -1.25
H -0.33 -2.42 -2.14
H -2.02 0.15 -1.80
H 0.99 -0.35 -1.65
O 0.78 1.96 1.46
C -0.34 0.62 3.09

Frequencies (harmonic, cm-1): 61, 74, 100, 140, 151, 200, 218, 241, 251, 294, 336, 378, 428, 450, 513, 543, 651, 777, 779, 872, 909, 928, 936, 961, 976, 994, 1005, 1050, 1096, 1122, 1172, 1191, 1213, 1226, 1254, 1274, 1297, 1316, 1334, 1360, 1366, 1389, 1410, 1416, 1426, 1494, 1502, 1513, 1520, 1528, 2285, 3013, 3029, 3031, 3046, 3050, 3103, 3108, 3108, 3113, 3116, 3118, 3142
Zero-point energy: 119.9 kcal/mol
Entropy at 298.15 K (vibrations below 60 cm^-1 counted as 60): 444.1 J/(mol K)
Rotational constants (GHz): 1.195, 0.746, 0.626

**CC(C)[C@@H]1CO[C@H](C#N)[C@H]1Cl, C8H12ClNO**

23
CC(C)[C@@H]1CO[C@H](C#N)[C@H]1Cl
H 1.33 -0.95 3.01
C -1.15 1.29 -1.64
H 0.68 0.21 -1.43
C 0.46 -1.10 0.98
H -1.96 -1.33 -1.50
C 2.62 -0.07 1.60
N 3.67 0.17 1.19
H 1.13 -1.54 0.25
H -0.74 2.23 -1.27
O 0.55 0.81 2.36
C -0.37 0.09 -1.14
H -0.85 -1.14 -2.86
H -1.45 -0.18 0.69
H -1.14 1.33 -2.73
C -0.91 -1.19 -1.77
H -0.36 -2.08 -1.45
H 0.91 1.73 0.54
Cl -0.49 -2.44 1.66
H -2.19 1.23 -1.32
C -0.42 0.01 0.38
H -0.68 2.01 1.28
C 0.09 1.27 1.09
C 1.26 -0.37 2.09

Frequencies (harmonic, cm-1): 25, 78, 121, 127, 181, 219, 231, 248, 268, 317, 340, 361, 415, 462, 505, 569, 601, 736, 838, 868, 921, 935, 946, 975, 979, 986, 1004, 1060, 1093, 1140, 1168, 1179, 1207, 1238, 1262, 1272, 1294, 1307, 1344, 1358, 1361, 1385, 1408, 1412, 1429, 1492, 1501, 1514, 1517, 1522, 2284, 3004, 3009, 3030, 3034, 3064, 3104, 3109, 3116, 3119, 3122, 3129, 3148
Zero-point energy: 120.1 kcal/mol
Entropy at 298.15 K (vibrations below 60 cm^-1 counted as 60): 440.0 J/(mol K)
Rotational constants (GHz): 1.072, 0.794, 0.599

**CC(C)[C@@H]1CO[C@@H](CSC2CCCCCC2)C1, C15H28OS**

45
CC(C)[C@@H]1CO[C@@H](CSC2CCCCCC2)C1
C -4.25 0.95 -0.34
C -4.09 1.09 1.17
H -4.63 1.99 1.48
C 2.72 -0.47 0.49
H -2.68 1.37 2.75
H -1.32 0.79 -0.49
H 4.47 -3.48 1.36
H 2.52 -3.90 -0.10
H 3.64 -0.35 -0.08
H 3.68 -1.68 -1.85
C 0.79 -1.90 0.39
C 1.37 1.65 0.09
H 0.19 -2.38 1.16
H -2.15 0.22 1.54
C -1.41 1.88 -0.43
H 1.12 1.79 1.15
C 4.47 -3.16 0.32
H -5.30 0.71 -0.54
H 2.46 -2.23 1.71
H -3.67 0.10 -0.71
H 5.00 -3.91 -0.28
C 3.05 -2.95 -0.20
C -2.65 1.18 1.67
H -2.21 1.82 -2.41
H -4.47 2.29 -2.02
C 3.08 -2.58 -1.68
C -1.77 2.25 1.01
H 5.04 -2.23 0.26
S 0.20 2.55 -0.95
H -2.20 3.42 -1.70
H 3.54 -3.39 -2.26
C 2.30 -1.94 0.68
H 2.09 -2.41 -2.09
H 0.56 -2.38 -0.57
H 2.87 0.01 1.46
H -0.86 2.34 1.60
H 1.57 0.01 -1.28
H -4.57 0.25 1.67
H 2.32 2.15 -0.09
O 0.40 -0.53 0.35
H -2.25 3.23 1.03
H -4.19 3.08 -0.50
C -3.88 2.23 -1.10
C -2.41 2.37 -1.48
C 1.52 0.17 -0.19

Frequencies (harmonic, cm-1): 12, 24, 38, 54, 81, 106, 125, 152, 159, 186, 220, 235, 250, 260, 273, 289, 295, 326, 348, 358, 387, 418, 425, 452, 476, 508, 526, 640, 659, 716, 756, 772, 803, 822, 830, 837, 880, 888, 897, 908, 920, 930, 970, 976, 977, 1003, 1020, 1028, 1037, 1048, 1055, 1059, 1075, 1092, 1135, 1140, 1144, 1157, 1180, 1186, 1192, 1214, 1216, 1235, 1238, 1258, 1266, 1271, 1278, 1295, 1312, 1318, 1320, 1334, 1346, 1362, 1374, 1375, 1376, 1384, 1391, 1394, 1398, 1402, 1405, 1408, 1411, 1426, 1444, 1487, 1488, 1490, 1491, 1493, 1496, 1502, 1503, 1512, 1514, 1516, 1530, 2996, 3005, 3012, 3013, 3019, 3019, 3020, 3028, 3029, 3032, 3037, 3044, 3049, 3058, 3060, 3062, 3067, 3070, 3078, 3081, 3098, 3100, 3100, 3105, 3108, 3111, 3113, 3116
Zero-point energy: 258.5 kcal/mol
Entropy at 298.15 K (vibrations below 60 cm^-1 counted as 60): 577.0 J/(mol K)
Rotational constants (GHz): 0.808, 0.191, 0.177

**CC(C)[C@@H]1CO[C@H](CSC2CCCCCC2)C1, C15H28OS**

45
CC(C)[C@@H]1CO[C@H](CSC2CCCCCC2)C1
C -1.31 1.65 1.68
C 2.45 -1.03 -4.20
H -5.35 0.14 1.01
H 1.41 1.15 1.51
H 2.36 -2.12 -1.70
H 3.64 -1.03 0.04
H -3.52 -1.34 1.56
H -0.67 1.72 0.79
H -2.47 3.21 0.80
H 5.07 -0.48 -3.69
C 1.47 0.09 1.78
H -3.14 0.78 -0.09
H -2.22 -1.01 3.66
C -2.66 2.30 1.37
C 2.29 -1.03 -1.70
S 0.16 -0.34 2.94
H 2.99 -0.64 -5.07
H -4.96 1.23 2.32
H 4.66 -1.95 -2.80
C -4.52 0.57 1.57
H 2.52 -2.12 -4.23
C -3.66 1.41 0.63
C -2.52 -0.17 3.04
C 3.05 -0.50 -2.91
H -3.13 2.63 2.30
C -3.79 -0.57 2.29
H 2.39 -0.06 2.34
C -1.37 0.18 2.09
C 4.53 -0.86 -2.82
C 1.53 -0.76 0.52
C 2.75 -0.52 -0.34
H 2.96 0.56 -0.40
H 1.40 -0.75 -4.31
H -4.33 2.05 0.05
H -0.81 2.22 2.47
H 0.65 0.31 -2.22
H -4.49 -1.03 2.99
H 5.00 -0.45 -1.93
H 1.47 -1.81 0.81
H 2.96 0.59 -2.90
O 0.43 -0.44 -0.33
H 0.16 -1.39 -2.14
C 0.81 -0.63 -1.69
H -1.45 -0.44 1.20
H -2.72 0.67 3.72

Frequencies (harmonic, cm-1): 19, 32, 34, 55, 71, 90, 107, 137, 163, 178, 211, 219, 236, 246, 264, 289, 311, 331, 345, 365, 380, 413, 441, 447, 474, 477, 508, 575, 668, 713, 756, 776, 822, 828, 845, 850, 880, 890, 898, 910, 923, 932, 955, 973, 979, 996, 1021, 1029, 1039, 1059, 1066, 1075, 1087, 1094, 1133, 1142, 1155, 1161, 1180, 1183, 1200, 1212, 1221, 1231, 1237, 1256, 1260, 1265, 1276, 1286, 1314, 1315, 1315, 1345, 1353, 1358, 1364, 1375, 1382, 1384, 1388, 1394, 1400, 1404, 1404, 1407, 1414, 1423, 1449, 1488, 1488, 1489, 1491, 1494, 1499, 1500, 1502, 1513, 1513, 1518, 1532, 2992, 3001, 3012, 3014, 3018, 3018, 3020, 3022, 3025, 3027, 3029, 3030, 3032, 3047, 3059, 3062, 3064, 3070, 3070, 3072, 3082, 3093, 3099, 3103, 3104, 3111, 3112, 3117
Zero-point energy: 258.2 kcal/mol
Entropy at 298.15 K (vibrations below 60 cm^-1 counted as 60): 584.3 J/(mol K)
Rotational constants (GHz): 0.773, 0.186, 0.165